# Calculated geometry (isolated molecules, Å, at the energy minimum)

## C[C@H](O)[C@H](F)n1nnc2c1[C@H](C(=O)O)SCC2, C9H12FN3O3S

Rotational constants (GHz): 0.606, 0.429, 0.326

29
C9H12FN3O3S
C 0.949 -1.943 -1.945
C -0.529 -2.012 -1.645
O -1.126 -0.817 -2.107
C -0.789 -2.203 -0.158
F -2.145 -2.038 0.067
N -0.065 -1.321 0.711
N 0.864 -1.894 1.510
N 1.425 -0.956 2.205
C 0.861 0.237 1.873
C -0.095 0.026 0.913
C -0.997 1.032 0.288
C -0.478 1.567 -1.030
O 0.684 1.632 -1.333
O -1.475 2.044 -1.791
S -1.156 2.464 1.412
C 0.606 2.701 1.759
C 1.215 1.530 2.521
H 1.101 -1.926 -3.021
H 1.469 -2.804 -1.527
H 1.372 -1.035 -1.520
H -0.981 -2.875 -2.144
H -2.080 -0.902 -2.026
H -0.502 -3.204 0.157
H -2.006 0.649 0.155
H -1.061 2.401 -2.586
H 1.125 2.864 0.816
H 0.658 3.619 2.343
H 2.300 1.638 2.550
H 0.858 1.526 3.552

## C[C@H](O)[C@@H](F)n1nnc2c1[C@@H](C(=O)O)SCC2, C9H12FN3O3S

Rotational constants (GHz): 0.726, 0.330, 0.258

29
C9H12FN3O3S
C 2.438 3.145 -1.109
C 2.227 2.001 -0.141
O 3.375 1.195 -0.184
C 0.962 1.236 -0.517
F 1.087 0.667 -1.762
N 0.635 0.190 0.419
N 1.572 -0.392 1.196
N 1.008 -1.359 1.851
C -0.305 -1.427 1.494
C -0.559 -0.441 0.580
C -1.826 -0.086 -0.112
C -1.807 -0.347 -1.607
O -2.160 0.454 -2.429
O -1.370 -1.582 -1.901
S -3.222 -0.960 0.669
C -2.441 -2.555 1.031
C -1.278 -2.428 2.007
H 2.585 2.755 -2.114
H 1.587 3.825 -1.109
H 3.327 3.696 -0.816
H 2.055 2.393 0.869
H 3.242 0.476 0.447
H 0.110 1.918 -0.559
H -2.060 0.971 0.006
H -1.392 -1.661 -2.863
H -3.244 -3.158 1.450
H -2.120 -3.009 0.095
H -0.780 -3.391 2.121
H -1.646 -2.127 2.989

## C[C@H](O)[C@@H](N)c1ccccn1, C8H12N2O

Rotational constants (GHz): 2.225, 0.717, 0.637

23
C8H12N2O
C -0.551 1.909 1.392
C -1.034 0.483 1.525
O -1.355 0.263 2.883
C 0.009 -0.556 1.088
N -0.521 -1.873 1.440
C 0.338 -0.414 -0.379
C 1.494 0.230 -0.815
C 1.724 0.354 -2.178
C 0.789 -0.169 -3.061
C -0.335 -0.794 -2.536
N -0.564 -0.921 -1.227
H 0.361 2.050 1.972
H -1.308 2.587 1.779
H -0.354 2.165 0.352
H -1.921 0.332 0.896
H -1.401 -0.698 2.972
H 0.909 -0.380 1.682
H -1.149 -2.166 0.699
H 0.224 -2.555 1.476
H 2.196 0.624 -0.093
H 2.615 0.845 -2.543
H 0.923 -0.101 -4.131
H -1.085 -1.216 -3.192

## C[C@H](O)[C@]1(B(O)O)C[C@@H](S(N)(=O)=O)CN1, C6H15BN2O5S

Rotational constants (GHz): 0.927, 0.339, 0.307

30
C6H15BN2O5S
C 1.864 -0.723 -2.552
C 0.545 -0.260 -1.956
O 0.389 1.154 -2.115
C 0.422 -0.542 -0.461
B 0.650 -2.091 -0.172
O 1.742 -2.480 0.527
O -0.251 -2.997 -0.641
C -0.958 -0.051 0.080
C -0.600 1.123 0.986
S -1.707 1.366 2.343
N -3.144 1.681 1.603
O -1.298 2.557 3.020
O -1.844 0.125 3.041
C 0.808 0.761 1.472
N 1.470 0.218 0.285
H 1.918 -0.452 -3.607
H 1.960 -1.807 -2.483
H 2.705 -0.267 -2.033
H -0.281 -0.779 -2.452
H 0.492 1.366 -3.044
H 2.242 -1.673 0.728
H -0.013 -3.896 -0.402
H -1.450 -0.832 0.659
H -1.623 0.250 -0.726
H -0.584 2.063 0.435
H -3.463 2.615 1.814
H -3.831 0.975 1.828
H 0.737 -0.013 2.240
H 1.359 1.605 1.877
H 1.742 1.005 -0.294